# Computed bond dissociation enthalpies (isolated molecules, 298.15 K, from a machine-learned potential, ±0.02 eV)

## CC(=O)c1cc(C(N)=O)ccn1

bond,radicals formed,bond dissociation enthalpy (eV)
C-C,[CH3] + NC(=O)c1ccnc([C]=O)c1,3.872
C-C,C[C]=O + NC(=O)c1c[c]ncc1,4.103
C-C,CC(=O)c1c[c]ccn1 + N[C]=O,4.308
C-N,CC(=O)c1cc([C]=O)ccn1 + [NH2],4.356
C-H,[CH2]C(=O)c1cc(C(N)=O)ccn1 + [H],4.144
C-H,CC(=O)c1[c]c(C(N)=O)ccn1 + [H],4.900
N-H,CC(=O)c1cc(C([NH])=O)ccn1 + [H],4.864
C-H,CC(=O)c1cc(C(N)=O)[c]cn1 + [H],4.916
C-H,CC(=O)c1cc(C(N)=O)c[c]n1 + [H],4.701

## CSCC(=O)NCC=O

bond,radicals formed,bond dissociation enthalpy (eV)
C-S,[CH3] + O=CCNC(=O)C[S],3.242
C-S,C[S] + [CH2]C(=O)NCC=O,3.056
C-C,[CH2]SC + O=[C]NCC=O,3.559
C-N,CSC[C]=O + [NH]CC=O,4.298
C-N,CSCC([NH])=O + [CH2]C=O,3.941
C-C,[CH2]NC(=O)CSC + [CH]=O,3.349
C-H,[CH2]SCC(=O)NCC=O + [H],4.121
C-H,CS[CH]C(=O)NCC=O + [H],3.861
N-H,CSCC(=O)[N]CC=O + [H],4.805
C-H,CSCC(=O)N[CH]C=O + [H],3.481
C-H,CSCC(=O)NC[C]=O + [H],3.902

## COP(OC)OCS

bond,radicals formed,bond dissociation enthalpy (eV)
C-O,[CH3] + COP([O])OCS,2.505
O-P,C[O] + CO[P]OCS,4.137
O-P,CO[P]OC + [O]CS,4.119
C-O,COP([O])OC + [CH2]S,2.286
C-S,[CH2]OP(OC)OC + [SH],3.183
C-H,[CH2]OP(OC)OCS + [H],4.265
C-H,COP(OC)O[CH]S + [H],4.117
S-H,COP(OC)OC[S] + [H],3.788

## C=C(C)C=CCC(C)C

bond,radicals formed,bond dissociation enthalpy (eV)
C-C,C=[C]C=CCC(C)C + [CH3],3.994
C-C,C=[C]C + [CH]=CCC(C)C,4.940
C-C,[CH]=CC(=C)C + [CH2]C(C)C,4.405
C-C,[CH2]C=CC(=C)C + C[CH]C,2.997
C-C,C=C(C)C=CC[CH]C + [CH3],3.856
C-H,[CH]=C(C)C=CCC(C)C + [H],4.886
C-H,[CH2]C(=C)C=CCC(C)C + [H],3.938
C-H,C=C(C)[C]=CCC(C)C + [H],4.499
C-H,C=C(C)C=[C]CC(C)C + [H],4.690
C-H,C=C(C)C=C[CH]C(C)C + [H],3.543
C-H,C=C(C)C=CC[C](C)C + [H],4.218
C-H,[CH2]C(C)CC=CC(=C)C + [H],4.407

## COc1ccc2ccc(N(C)C)nc2c1

bond,radicals formed,bond dissociation enthalpy (eV)
C-O,[CH3] + CN(C)c1ccc2ccc([O])cc2n1,2.823
C-O,C[O] + CN(C)c1ccc2cc[c]cc2n1,4.459
C-N,COc1ccc2cc[c]nc2c1 + C[N]C,4.148
C-N,C[N]c1ccc2ccc(OC)cc2n1 + [CH3],3.218
C-H,[CH2]Oc1ccc2ccc(N(C)C)nc2c1 + [H],4.248
C-H,COc1[c]cc2ccc(N(C)C)nc2c1 + [H],4.967
C-H,COc1c[c]c2ccc(N(C)C)nc2c1 + [H],4.886
C-H,COc1ccc2[c]cc(N(C)C)nc2c1 + [H],4.864
C-H,COc1ccc2c[c]c(N(C)C)nc2c1 + [H],4.808
C-H,[CH2]N(C)c1ccc2ccc(OC)cc2n1 + [H],3.917
C-H,COc1[c]c2nc(N(C)C)ccc2cc1 + [H],4.983